Enthalpies of isomers, calculated (isolated molecules, 298.15 K, ±0.2 kcal/mol):

**C7H9NO**

| isomer | enthalpy above the lowest of these (kcal/mol) |
| --- | --- |
| C#CC/C=C/C=N/CO | 0.0 |
| C#CC/C=C/C=N\CO | 1.6 |
| C#CC/C=C\C=N\CO | 2.1 |
| C#CC/C=C\C=N/CO | 4.7 |

**C11H23BFNO3SSi**

| isomer | enthalpy above the lowest of these (kcal/mol) |
| --- | --- |
| C[Si](C)(C)[C@@H]1COC[C@@H]2CNS[C@]2(F)[C@@H](B(O)O)C1 | 0.0 |
| C[Si](C)(C)[C@@H]1COC[C@@H]2CNS[C@@]2(F)[C@H](B(O)O)C1 | 1.1 |
| C[Si](C)(C)[C@@H]1COC[C@@H]2CNS[C@@]2(F)[C@@H](B(O)O)C1 | 2.2 |
| C[Si](C)(C)[C@@H]1COC[C@H]2CNS[C@@]2(F)[C@@H](B(O)O)C1 | 5.1 |

**C5H7NO4**

| isomer | enthalpy above the lowest of these (kcal/mol) |
| --- | --- |
| O=C/C(=N/O)OC1(O)CC1 | 0.0 |
| O=C/C(=N\O)OC1(O)CC1 | 3.3 |